A relaxed molecule, calculated positions (Å). Atoms in the order of the SMILES, hydrogens last

**O=C(O)C/C=C/Cc1ccccc1**

atom x y z
O1 -0.659 0.387 3.641
C2 0.540 0.360 3.721
O3 1.223 1.032 4.671
C4 1.471 -0.409 2.820
C5 0.753 -1.069 1.688
C6 1.056 -0.868 0.407
C7 0.318 -1.486 -0.739
C8 -0.355 -0.444 -1.602
C9 -1.238 0.475 -1.033
C10 -1.857 1.441 -1.817
C11 -1.599 1.504 -3.184
C12 -0.721 0.594 -3.758
C13 -0.104 -0.373 -2.970
H14 0.561 1.485 5.210
H15 2.240 0.274 2.461
H16 1.981 -1.141 3.454
H17 -0.066 -1.730 1.951
H18 1.860 -0.182 0.152
H19 1.007 -2.064 -1.359
H20 -0.428 -2.184 -0.351
H21 -1.431 0.436 0.032
H22 -2.539 2.145 -1.361
H23 -2.077 2.258 -3.792
H24 -0.514 0.637 -4.819
H25 0.580 -1.079 -3.423